**Computed isomers of C9H14O2 (gas phase, 298.15 K, from a machine-learned potential, ±0.02 eV)**

| isomer | relative enthalpy (eV) |
| --- | --- |
| C#CCCC(=O)O[C@H](C)CC | 0.371 |
| C=CCCOC(=O)CC1CC1 | 0.410 |
| C=CCCOC(=O)CCC=C | 0.124 |
| C#CCC(=O)OCC(C)(C)C | 0.491 |
| O=C(CC1CC1)OCC1CC1 | 0.666 |
| C=CCCOC(=O)CC(=C)C | 0.000 |
| C=CCCC(=O)OCC(=C)C | 0.028 |
| CC#CCC(=O)O[C@H](C)CC | 0.306 |